Calculated positions (Å), relaxed molecules. Atoms in the order of the SMILES, hydrogens last

**C#CC[C@@H](Cl)CCC1CC1**

atom x y z
C1 3.175 -0.016 1.829
C2 2.936 0.313 0.695
C3 2.607 0.719 -0.670
C4 1.097 0.744 -0.894
Cl5 0.795 1.453 -2.519
C6 0.462 -0.629 -0.797
C7 -1.056 -0.639 -0.950
C8 -1.763 0.210 0.073
C9 -3.107 -0.217 0.587
C10 -1.896 -0.307 1.477
H11 3.399 -0.306 2.826
H12 3.065 0.033 -1.385
H13 3.016 1.710 -0.863
H14 0.638 1.433 -0.188
H15 0.919 -1.274 -1.551
H16 0.729 -1.031 0.184
H17 -1.327 -0.312 -1.956
H18 -1.403 -1.670 -0.850
H19 -1.625 1.279 -0.028
H20 -3.837 0.547 0.804
H21 -3.514 -1.139 0.201
H22 -1.497 -1.291 1.678
H23 -1.815 0.391 2.296

**OC[C@@H]1CC[C@H](C2CCC2)C1**

atom x y z
O1 1.012 4.070 -1.416
C2 0.844 3.172 -0.329
C3 1.049 1.722 -0.714
C4 0.016 1.172 -1.697
C5 0.230 -0.338 -1.608
C6 0.524 -0.609 -0.116
C7 -0.669 -1.202 0.603
C8 -1.105 -2.651 0.284
C9 -1.431 -2.833 1.783
C10 -0.509 -1.631 2.082
C11 0.921 0.765 0.475
H12 0.365 3.845 -2.087
H13 -0.149 3.289 0.118
H14 1.580 3.474 0.416
H15 2.043 1.622 -1.163
H16 0.128 1.554 -2.713
H17 -0.988 1.435 -1.346
H18 -0.621 -0.914 -1.970
H19 1.091 -0.613 -2.219
H20 1.352 -1.315 -0.020
H21 -1.528 -0.531 0.507
H22 -0.243 -3.254 -0.007
H23 -1.905 -2.802 -0.438
H24 -2.473 -2.591 1.991
H25 -1.191 -3.788 2.244
H26 -0.810 -0.931 2.858
H27 0.514 -1.958 2.272
H28 0.123 1.120 1.134
H29 1.832 0.721 1.072

**CCCS(C)(=O)=O**

atom x y z
C1 -1.489 -2.071 -0.638
C2 -0.158 -1.336 -0.577
C3 -0.319 0.031 0.074
S4 1.246 0.868 0.138
C5 0.862 2.403 0.924
O6 2.113 0.130 1.011
O7 1.659 1.152 -1.207
H8 -1.900 -2.220 0.361
H9 -1.370 -3.049 -1.099
H10 -2.219 -1.511 -1.222
H11 0.570 -1.914 -0.008
H12 0.250 -1.204 -1.579
H13 -0.998 0.668 -0.494
H14 -0.676 -0.056 1.101
H15 1.803 2.945 0.982
H16 0.150 2.952 0.315
H17 0.477 2.211 1.920

**O=C(O)CCC(=O)OC(=O)CCl**

atom x y z
O1 2.589 1.032 -0.333
C2 2.648 -0.167 -0.418
O3 3.723 -0.878 -0.037
C4 1.564 -1.051 -0.971
C5 0.301 -0.264 -1.249
C6 -0.339 0.217 0.019
O7 -0.073 -0.138 1.130
O8 -1.299 1.157 -0.257
C9 -2.241 1.467 0.702
O10 -2.580 2.598 0.849
C11 -2.864 0.323 1.470
Cl12 -3.165 -1.102 0.453
H13 4.369 -0.242 0.297
H14 1.385 -1.857 -0.262
H15 1.943 -1.507 -1.886
H16 -0.440 -0.882 -1.759
H17 0.495 0.599 -1.881
H18 -3.813 0.673 1.857
H19 -2.203 0.024 2.276